Reaction energies, calculated (isolated molecules, 298.15 K, machine-learned potential, ±3 kJ/mol):

| reaction | type | reaction enthalpy (kJ/mol) | ΔG (kJ/mol) |
| --- | --- | --- | --- |
| OCC(CO)c1ccccc1 = O=CC(CO)c1ccccc1 + hydrogen, [H][H] | loss of hydrogen from the alcohol | 68.3 | 28.8 |
| OCC(CO)c1ccccc1 + nitric acid, O[N+](=O)[O-] = O=[N+]([O-])c1ccccc1C(CO)CO + water, O | nitration of the aromatic ring with nitric acid | -116.2 | -110.9 |
| OCC(CO)c1ccccc1 + nitric acid, O[N+](=O)[O-] = O=[N+]([O-])c1cccc(C(CO)CO)c1 + water, O | nitration of the aromatic ring with nitric acid | -127.2 | -123.9 |
| OCC(CO)c1ccccc1 + chlorine, ClCl = OCC(c1ccccc1)C(O)Cl + hydrogen chloride, Cl | chlorination of a saturated carbon | -145.2 | -143.3 |
| OCC(CO)c1ccccc1 + methane, C = CC(CO)c1ccccc1 + methanol, CO | exchange of groups with methane | 24.7 | 12.5 |
| OCC(CO)c1ccccc1 = C=C(CO)c1ccccc1 + water, O | loss of water | 32.0 | -17.5 |
| OCC(CO)c1ccccc1 + chlorine, ClCl = OCC(CO)c1ccccc1Cl + hydrogen chloride, Cl | chlorination of the aromatic ring | -124.5 | -121.4 |
| OCC(CO)c1ccccc1 + methane, C = toluene, Cc1ccccc1 + OCCCO | exchange of groups with methane | 15.5 | 0.6 |
| [SiH3]Cc1ccccc1 + chlorine, ClCl = [SiH3]C(Cl)c1ccccc1 + hydrogen chloride, Cl | chlorination of a saturated carbon | -109.9 | -106.9 |
| [SiH3]Cc1ccccc1 + chlorine, ClCl = [SiH3]Cc1ccccc1Cl + hydrogen chloride, Cl | chlorination of the aromatic ring | -125.6 | -122.7 |
| [SiH3]Cc1ccccc1 + chlorine, ClCl = [SiH3]Cc1cccc(Cl)c1 + hydrogen chloride, Cl | chlorination of the aromatic ring | -124.0 | -121.6 |
| [SiH3]Cc1ccccc1 + methane, C = C[SiH3] + toluene, Cc1ccccc1 | exchange of groups with methane | 5.6 | -1.8 |
| [SiH3]Cc1ccccc1 + nitric acid, O[N+](=O)[O-] = O=[N+]([O-])c1cccc(C[SiH3])c1 + water, O | nitration of the aromatic ring with nitric acid | -128.7 | -122.5 |
| [SiH3]Cc1ccccc1 + nitric acid, O[N+](=O)[O-] = O=[N+]([O-])c1ccc(C[SiH3])cc1 + water, O | nitration of the aromatic ring with nitric acid | -130.2 | -124.7 |
| c1ccc(C(c2ccco2)C2CC2)cc1 + chlorine, ClCl = Clc1ccccc1C(c1ccco1)C1CC1 + hydrogen chloride, Cl | chlorination of the aromatic ring | -124.2 | -120.3 |
| c1ccc(C(c2ccco2)C2CC2)cc1 + chlorine, ClCl = ClC(c1ccccc1)(c1ccco1)C1CC1 + hydrogen chloride, Cl | chlorination of a saturated carbon | -118.8 | -114.4 |
| c1ccc(C(c2ccco2)C2CC2)cc1 + methane, C = toluene, Cc1ccccc1 + c1coc(CC2CC2)c1 | exchange of groups with methane | 16.3 | 1.7 |
| c1ccc(C(c2ccco2)C2CC2)cc1 + nitric acid, O[N+](=O)[O-] = O=[N+]([O-])c1ccccc1C(c1ccco1)C1CC1 + water, O | nitration of the aromatic ring with nitric acid | -116.4 | -109.6 |
| c1ccc(C(c2ccco2)C2CC2)cc1 + chlorine, ClCl = ClC1(C(c2ccccc2)c2ccco2)CC1 + hydrogen chloride, Cl | chlorination of a saturated carbon | -122.6 | -118.8 |
| c1ccc(C(c2ccco2)C2CC2)cc1 + chlorine, ClCl = Clc1coc(C(c2ccccc2)C2CC2)c1 + hydrogen chloride, Cl | chlorination of the aromatic ring | -110.4 | -107.8 |
| c1ccc(C(c2ccco2)C2CC2)cc1 + hydrogen, [H][H] = CCCC(c1ccccc1)c1ccco1 | opening of the three-membered ring with hydrogen | -150.9 | -119.8 |
| c1ccc(C(c2ccco2)C2CC2)cc1 + hydrogen, [H][H] = CC(C)C(c1ccccc1)c1ccco1 | opening of the three-membered ring with hydrogen | -158.8 | -125.7 |
| 2-benzylfuran, c1ccc(Cc2ccco2)cc1 + chlorine, ClCl = Clc1ccc(Cc2ccccc2)o1 + hydrogen chloride, Cl | chlorination of the aromatic ring | -111.9 | -109.1 |
| 2-benzylfuran, c1ccc(Cc2ccco2)cc1 + chlorine, ClCl = ClC(c1ccccc1)c1ccco1 + hydrogen chloride, Cl | chlorination of a saturated carbon | -111.8 | -109.0 |
| 2-benzylfuran, c1ccc(Cc2ccco2)cc1 + nitric acid, O[N+](=O)[O-] = O=[N+]([O-])c1ccccc1Cc1ccco1 + water, O | nitration of the aromatic ring with nitric acid | -118.2 | -110.0 |
| 2-benzylfuran, c1ccc(Cc2ccco2)cc1 + chlorine, ClCl = Clc1coc(Cc2ccccc2)c1 + hydrogen chloride, Cl | chlorination of the aromatic ring | -107.3 | -104.5 |
| 2-benzylfuran, c1ccc(Cc2ccco2)cc1 + methane, C = toluene, Cc1ccccc1 + 2-methylfuran, Cc1ccco1 | exchange of groups with methane | 9.3 | -2.8 |
| 2-benzylfuran, c1ccc(Cc2ccco2)cc1 + nitric acid, O[N+](=O)[O-] = O=[N+]([O-])c1cccc(Cc2ccco2)c1 + water, O | nitration of the aromatic ring with nitric acid | -127.3 | -120.3 |
| 2-benzylthiophene, c1ccc(Cc2cccs2)cc1 + methane, C = toluene, Cc1ccccc1 + 2-methylthiophene, Cc1cccs1 | exchange of groups with methane | 9.9 | -3.8 |
| 2-benzylthiophene, c1ccc(Cc2cccs2)cc1 + chlorine, ClCl = Clc1ccc(Cc2cccs2)cc1 + hydrogen chloride, Cl | chlorination of the aromatic ring | -123.3 | -120.3 |
| 2-benzylthiophene, c1ccc(Cc2cccs2)cc1 + chlorine, ClCl = ClC(c1ccccc1)c1cccs1 + hydrogen chloride, Cl | chlorination of a saturated carbon | -115.9 | -112.8 |
| 2-benzylthiophene, c1ccc(Cc2cccs2)cc1 + chlorine, ClCl = Clc1cccc(Cc2cccs2)c1 + hydrogen chloride, Cl | chlorination of the aromatic ring | -121.4 | -118.5 |
| 2-benzylthiophene, c1ccc(Cc2cccs2)cc1 + nitric acid, O[N+](=O)[O-] = O=[N+]([O-])c1ccccc1Cc1cccs1 + water, O | nitration of the aromatic ring with nitric acid | -119.8 | -111.2 |
| 2-benzylthiophene, c1ccc(Cc2cccs2)cc1 + nitric acid, O[N+](=O)[O-] = O=[N+]([O-])c1ccc(Cc2cccs2)cc1 + water, O | nitration of the aromatic ring with nitric acid | -129.6 | -122.9 |
| CC#CCC(=O)Oc1ccccc1 + water, O = CC#CCC(=O)O + phenol, Oc1ccccc1 | hydrolysis of the C(=O)-O bond | -8.1 | -14.5 |
| CC#CCC(=O)Oc1ccccc1 + nitric acid, O[N+](=O)[O-] = CC#CCC(=O)Oc1ccccc1[N+](=O)[O-] + water, O | nitration of the aromatic ring with nitric acid | -110.2 | -101.8 |
| CC#CCC(=O)Oc1ccccc1 + nitric acid, O[N+](=O)[O-] = CC#CCC(=O)Oc1cccc([N+](=O)[O-])c1 + water, O | nitration of the aromatic ring with nitric acid | -123.2 | -115.2 |
| CC#CCC(=O)Oc1ccccc1 + methane, C = propyne, C#CC + CCC(=O)Oc1ccccc1 | exchange of groups with methane | 12.2 | 9.9 |
| CC#CCC(=O)Oc1ccccc1 + hydrogen, [H][H] = CC=CCC(=O)Oc1ccccc1 | hydrogenation of the C#C bond to C=C | -169.2 | -128.5 |
| CC#CCC(=O)Oc1ccccc1 + methane, C = C#CCC(=O)Oc1ccccc1 + ethane, CC | exchange of groups with methane | 30.6 | 30.7 |
| CC#CCC(=O)Oc1ccccc1 + chlorine, ClCl = O=C(CC#CCCl)Oc1ccccc1 + hydrogen chloride, Cl | chlorination of a saturated carbon | -100.3 | -95.5 |
| CC#CCC(=O)Oc1ccccc1 + chlorine, ClCl = CC#CCC(=O)Oc1ccc(Cl)cc1 + hydrogen chloride, Cl | chlorination of the aromatic ring | -120.6 | -118.0 |